# Calculated conformers (isolated molecules, atoms numbered as in the SMILES, hydrogens last, from a machine-learned potential, ±0.1 kcal/mol)

## CO/C(CSC)=N\Cc1ccc(C#N)cc1

| conformer | shape | relative energy (kcal/mol) |
| --- | --- | --- |
| 1 | C1-O2-C3-C4 18°; O2-C3-C4-S5 69°; C3-C4-S5-C6 56°; C3-N7-C8-C9 -88°; N7-C8-C9-C10 103° | 0.00 |
| 2 | C1-O2-C3-C4 9°; O2-C3-C4-S5 75°; C3-C4-S5-C6 67°; C3-N7-C8-C9 83°; N7-C8-C9-C10 67° | 0.87 |
| 3 | C1-O2-C3-C4 13°; O2-C3-C4-S5 73°; C3-C4-S5-C6 65°; C3-N7-C8-C9 75°; N7-C8-C9-C10 50° | 0.97 |
| 4 | C1-O2-C3-C4 8°; O2-C3-C4-S5 76°; C3-C4-S5-C6 66°; C3-N7-C8-C9 -175°; N7-C8-C9-C10 95° | 1.46 |

## CSCC#C[C@@H]1CCCC[C@@H]1O[C@@H](C)NO

| conformer | shape | relative energy (kcal/mol) |
| --- | --- | --- |
| 1 | C1-S2-C3-C4 -58°; C10-C11-O12-C13 166°; C11-O12-C13-C14 161°; O12-C13-N15-O16 -179°; C13-N15-O16-H37 -126°; C5 on C6 axial; O12 on C11 equatorial | 0.00 |
| 2 | C1-S2-C3-C4 -60°; C10-C11-O12-C13 105°; C11-O12-C13-C14 -60°; O12-C13-N15-O16 74°; C13-N15-O16-H37 -93°; C5 on C6 equatorial; O12 on C11 axial | 0.52 |
| 3 | C1-S2-C3-C4 54°; C10-C11-O12-C13 -64°; C11-O12-C13-C14 140°; O12-C13-N15-O16 -177°; C13-N15-O16-H37 -112°; C5 on C6 axial; O12 on C11 equatorial | 1.28 |
| 4 | C1-S2-C3-C4 -61°; C10-C11-O12-C13 133°; C11-O12-C13-C14 162°; O12-C13-N15-O16 -179°; C13-N15-O16-H37 -124°; C5 on C6 equatorial; O12 on C11 axial | 1.28 |
| 5 | C1-S2-C3-C4 179°; C10-C11-O12-C13 131°; C11-O12-C13-C14 163°; O12-C13-N15-O16 -180°; C13-N15-O16-H37 -124°; C5 on C6 equatorial; O12 on C11 axial | 2.43 |

## CSCC#C[C@@H]1CCCC[C@H]1O[C@H](C)NO

| conformer | shape | relative energy (kcal/mol) |
| --- | --- | --- |
| 1 | C1-S2-C3-C4 58°; C10-C11-O12-C13 -134°; C11-O12-C13-C14 -162°; O12-C13-N15-O16 -180°; C13-N15-O16-H37 126°; C5 on C6 equatorial; O12 on C11 equatorial | 0.00 |
| 2 | C1-S2-C3-C4 61°; C10-C11-O12-C13 -94°; C11-O12-C13-C14 -90°; O12-C13-N15-O16 -56°; C13-N15-O16-H37 47°; C5 on C6 equatorial; O12 on C11 equatorial; hydrogen bond O16-H···O12 2.14 Å | 0.44 |
| 3 | C1-S2-C3-C4 61°; C10-C11-O12-C13 -164°; C11-O12-C13-C14 163°; O12-C13-N15-O16 50°; C13-N15-O16-H37 121°; C5 on C6 equatorial; O12 on C11 equatorial | 0.91 |
| 4 | C1-S2-C3-C4 180°; C10-C11-O12-C13 -130°; C11-O12-C13-C14 -163°; O12-C13-N15-O16 179°; C13-N15-O16-H37 122°; C5 on C6 equatorial; O12 on C11 equatorial | 1.36 |
| 5 | C1-S2-C3-C4 180°; C10-C11-O12-C13 -131°; C11-O12-C13-C14 -163°; O12-C13-N15-O16 180°; C13-N15-O16-H37 124°; C5 on C6 equatorial; O12 on C11 equatorial | 1.55 |

## C[C@@H]1CCC[C@@H]2[C@H](CC1)CC[C@@H]2S(=O)(=O)c1cc(N)cs1

| conformer | shape | relative energy (kcal/mol) |
| --- | --- | --- |
| 1 | C11-C12-S13-O14 -176°; C12-S13-C16-C17 85°; C17-C18-N19-H44 33° | 0.00 |
| 2 | C11-C12-S13-O14 79°; C12-S13-C16-C17 100°; C17-C18-N19-H44 162° | 0.21 |
| 3 | C11-C12-S13-O14 76°; C12-S13-C16-C17 106°; C17-C18-N19-H44 161° | 0.41 |
| 4 | C11-C12-S13-O14 -40°; C12-S13-C16-C17 -95°; C17-C18-N19-H44 32° | 0.71 |
| 5 | C11-C12-S13-O14 -56°; C12-S13-C16-C17 81°; C17-C18-N19-H44 160° | 0.74 |